## Reaction energies (computed, isolated molecules, 298.15 K, from a machine-learned potential, ±0.8 kcal/mol)

reaction: type; ΔH (kcal/mol)
- CC(C)(C)C(O)(O)CCC(=O)[N+](=O)[O-] = CC(C)(C)C(=O)CCC(=O)[N+](=O)[O-] + water, O: reverse of the hydration of the carbonyl group; 4.1
- CC(C)(C)C(=O)CCC(N)=O + 2 water, O = CC(C)(C)C(=O)CCC(=O)[N+](=O)[O-] + 3 hydrogen, [H][H]: reverse of the reduction of the nitro group with hydrogen; 126.6
- CCC1CCC(c2ccc(Cl)o2)CC1 + hydrogen chloride, Cl = CCC1CCC(c2ccco2)CC1 + chlorine, ClCl: reverse of the chlorination of the aromatic ring; 26.9
- CCC1CCC(c2cc(Cl)co2)CC1 + hydrogen chloride, Cl = CCC1CCC(c2ccco2)CC1 + chlorine, ClCl: reverse of the chlorination of the aromatic ring; 24.8
- formaldehyde, C=O + Cc1ccc2ccc(Cl)nc2c1 = O=Cc1ccc2ccc(Cl)nc2c1 + methane, C: reverse of the exchange of groups with methane; -11.6
- O=Cc1ccc2ccc(Cl)nc2c1Cl + hydrogen chloride, Cl = O=Cc1ccc2ccc(Cl)nc2c1 + chlorine, ClCl: reverse of the chlorination of the aromatic ring; 25.1